# Enthalpies of isomers (calculated, isolated molecules, 298.15 K)

## C19H23NO3S (±0.015 eV)

| isomer | ΔH relative to the lowest isomer listed (eV) |
| --- | --- |
| CN[C@H]1OC[C@@](C)(C(=O)O)[C@H]2CCCS[C@@]12C#Cc1ccccc1 | 0.544 |
| CN[C@H]1OC[C@](C)(C(=O)O)[C@@H]2CCCS[C@@]12C#Cc1ccccc1 | 0.158 |
| CN[C@H]1OC[C@@](C)(C(=O)O)[C@H]2CCCS[C@]12C#Cc1ccccc1 | 0.000 |
| CN[C@H]1OC[C@](C)(C(=O)O)[C@@H]2CCCS[C@]12C#Cc1ccccc1 | 0.348 |

## C5H6Cl2 (±0.007 eV)

| isomer | ΔH relative to the lowest isomer listed (eV) |
| --- | --- |
| Cl/C=C/C=C/CCl | 0.020 |
| Cl/C=C\C=C/CCl | 0.071 |
| Cl/C=C/C=C\CCl | 0.083 |
| Cl/C=C\C=C\CCl | 0.000 |

## C14H15BO3 (±0.03 eV)

| isomer | ΔH relative to the lowest isomer listed (eV) |
| --- | --- |
| COc1ccc(-c2cccc(CB(O)O)c2)cc1 | 0.000 |
| COc1cccc(Cc2ccccc2)c1B(O)O | 0.097 |